Computed reaction enthalpies from bond strengths (isolated molecules, 298.15 K, bond dissociation enthalpies in kJ/mol, machine-learned potential, ±3 kJ/mol)

OCCCCC(Br)c1ccncc1 + N (ammonia) -> Nc1ccncc1 + OCCCCCBr: ΔH 13.7 kJ/mol
  broken: C-C in OCCCCC(Br)c1ccncc1 421.4, N-H in N (ammonia) 448.6
  formed: C-N in Nc1ccncc1 443.0, C-H in OCCCCCBr 413.3

C#CC(Cl)CCc1ccc(OC)cc1 + N (ammonia) -> C#CC(Cl)CN + COc1ccc(C)cc1: ΔH 39.7 kJ/mol
  broken: C-C in C#CC(Cl)CCc1ccc(OC)cc1 330.7, N-H in N (ammonia) 448.6
  formed: C-N in C#CC(Cl)CN 367.5, C-H in COc1ccc(C)cc1 372.1

C#CC(Cl)CCc1ccc([N+](=O)[O-])cc1 + Cl (hydrogen chloride) -> O=[N+]([O-])c1ccc(Cl)cc1 + C#CC(Cl)CC: ΔH 38.7 kJ/mol
  broken: C-C in C#CC(Cl)CCc1ccc([N+](=O)[O-])cc1 438.1, Cl-H in Cl (hydrogen chloride) 431.1
  formed: C-Cl in O=[N+]([O-])c1ccc(Cl)cc1 404.5, C-H in C#CC(Cl)CC 426.0